**Conformers, calculated (gas phase, atoms numbered as in the SMILES, hydrogens last, machine-learned potential, ±0.1 kcal/mol)**

CC(C)NCc1ccncc1C#N

conformer,shape,energy above the lowest (kcal/mol)
1,C1-C2-N4-C5 68°; C2-N4-C5-C6 51°; N4-C5-C6-C7 -117°,0.00
2,C1-C2-N4-C5 -171°; C2-N4-C5-C6 -99°; N4-C5-C6-C7 -23°,0.37
3,C1-C2-N4-C5 70°; C2-N4-C5-C6 169°; N4-C5-C6-C7 97°,0.90
4,C1-C2-N4-C5 77°; C2-N4-C5-C6 67°; N4-C5-C6-C7 77°,1.05
5,C1-C2-N4-C5 -60°; C2-N4-C5-C6 -160°; N4-C5-C6-C7 -113°,1.45

CC(C)NCn1c(NN)ccc1[C@@H](O)c1ncncn1

conformer,shape,energy above the lowest (kcal/mol)
1,C1-C2-N4-C5 -64°; C2-N4-C5-N6 -51°; N4-C5-N6-C7 116°; N6-C7-N8-N9 88°; C7-N8-N9-H32 -89°; hydrogen bond O14-H···N16 2.03 Å,0.00
2,C1-C2-N4-C5 180°; C2-N4-C5-N6 174°; N4-C5-N6-C7 88°; N6-C7-N8-N9 92°; C7-N8-N9-H32 26°; hydrogen bond O14-H···N20 2.01 Å,0.49
3,C1-C2-N4-C5 -56°; C2-N4-C5-N6 -172°; N4-C5-N6-C7 95°; N6-C7-N8-N9 -77°; C7-N8-N9-H32 163°; hydrogen bond O14-H···N16 2.00 Å,1.58
4,C1-C2-N4-C5 -66°; C2-N4-C5-N6 -175°; N4-C5-N6-C7 -84°; N6-C7-N8-N9 84°; C7-N8-N9-H32 -73°,1.95
5,C1-C2-N4-C5 -78°; C2-N4-C5-N6 179°; N4-C5-N6-C7 107°; N6-C7-N8-N9 -88°; C7-N8-N9-H32 91°; hydrogen bond O14-H···N20 2.03 Å,2.46

CC(C)NN[C@@H](C)Oc1ncn[nH]1

conformer,shape,energy above the lowest (kcal/mol)
1,C1-C2-N4-N5 168°; C2-N4-N5-C6 152°; N4-N5-C6-C7 -60°; N5-C6-O8-C9 64°; C6-O8-C9-N10 -3°,0.00
2,C1-C2-N4-N5 59°; C2-N4-N5-C6 148°; N4-N5-C6-C7 -60°; N5-C6-O8-C9 65°; C6-O8-C9-N10 -4°,0.64
3,C1-C2-N4-N5 -167°; C2-N4-N5-C6 -157°; N4-N5-C6-C7 178°; N5-C6-O8-C9 155°; C6-O8-C9-N10 4°,1.64
4,C1-C2-N4-N5 73°; C2-N4-N5-C6 -123°; N4-N5-C6-C7 -53°; N5-C6-O8-C9 71°; C6-O8-C9-N10 -4°,1.75
5,C1-C2-N4-N5 168°; C2-N4-N5-C6 144°; N4-N5-C6-C7 159°; N5-C6-O8-C9 155°; C6-O8-C9-N10 8°,5.04

CC(C)NN[C@@H]1[C@@H](/C=C\C2CC2)OCS[C@H]1B(O)O

conformer,shape,energy above the lowest (kcal/mol)
1,C1-C2-N4-N5 54°; C2-N4-N5-C6 90°; N4-N5-C6-C7 -179°; C6-C7-C8-C9 -94°; C8-C9-C10-C11 143°; N5 on C6 equatorial; C8 on C7 equatorial; B17 on C16 equatorial,0.00
2,C1-C2-N4-N5 179°; C2-N4-N5-C6 -160°; N4-N5-C6-C7 -92°; C6-C7-C8-C9 69°; C8-C9-C10-C11 154°; N5 on C6 equatorial; C8 on C7 equatorial; B17 on C16 equatorial,2.94
3,C1-C2-N4-N5 69°; C2-N4-N5-C6 84°; N4-N5-C6-C7 -153°; C6-C7-C8-C9 -138°; C8-C9-C10-C11 146°; N5 on C6 equatorial; C8 on C7 equatorial; B17 on C16 equatorial,7.38
4,C1-C2-N4-N5 179°; C2-N4-N5-C6 -149°; N4-N5-C6-C7 -80°; C6-C7-C8-C9 -126°; C8-C9-C10-C11 -119°; N5 on C6 equatorial; C8 on C7 equatorial; B17 on C16 equatorial,8.71
5,C1-C2-N4-N5 -54°; C2-N4-N5-C6 -157°; N4-N5-C6-C7 66°; C6-C7-C8-C9 -179°; C8-C9-C10-C11 64°; hydrogen bond O18-H···O13 1.88 Å,8.88

CC(C)NN[C@@H]1[C@@H](B(O)O)SCO[C@@H]1/C=C/C1CC1

conformer,shape,energy above the lowest (kcal/mol)
1,C1-C2-N4-N5 69°; C2-N4-N5-C6 -145°; N4-N5-C6-C7 -49°; C6-C7-B8-O9 -34°; C7-B8-O9-H31 -178°; N5 on C6 axial; B8 on C7 axial; C15 on C14 equatorial,0.00
2,C1-C2-N4-N5 -178°; C2-N4-N5-C6 151°; N4-N5-C6-C7 -69°; C6-C7-B8-O9 -34°; C7-B8-O9-H31 -177°; N5 on C6 axial; B8 on C7 axial; C15 on C14 equatorial,2.54
3,C1-C2-N4-N5 -169°; C2-N4-N5-C6 -165°; N4-N5-C6-C7 -172°; C6-C7-B8-O9 -11°; C7-B8-O9-H31 179°; N5 on C6 equatorial; B8 on C7 equatorial; C15 on C14 axial; hydrogen bond N5-H···O9 2.09 Å,4.03
4,C1-C2-N4-N5 178°; C2-N4-N5-C6 -150°; N4-N5-C6-C7 -175°; C6-C7-B8-O9 -94°; C7-B8-O9-H31 -5°; N5 on C6 equatorial; B8 on C7 equatorial; C15 on C14 axial,7.17

CC(C)NN[C@@H]1[C@H](/C=C/C2CC2)OCS[C@@H]1B(O)O

conformer,shape,energy above the lowest (kcal/mol)
1,C1-C2-N4-N5 62°; C2-N4-N5-C6 -179°; N4-N5-C6-C7 82°; C6-C7-C8-C9 47°; C8-C9-C10-C11 -144°; N5 on C6 axial; C8 on C7 equatorial; B17 on C16 equatorial,0.00
2,C1-C2-N4-N5 53°; C2-N4-N5-C6 98°; N4-N5-C6-C7 -151°; C6-C7-C8-C9 93°; C8-C9-C10-C11 -22°; N5 on C6 axial; C8 on C7 equatorial; B17 on C16 equatorial,1.65